Reaction energies, calculated (gas phase, 298.15 K, ±0.03 eV)

reaction: reaction enthalpy (eV); Gibbs energy of reaction (eV)
COC(=O)c1ccncc1 + C → COC=O + Cc1ccncc1: 0.336; 0.218
COC(=O)c1ccncc1 + ClCl → COC(=O)c1ccnc(Cl)c1 + Cl: -1.314; -1.289
COC(=O)c1ccncc1 + O[N+](=O)[O-] → COC(=O)c1ccnc([N+](=O)[O-])c1 + O: -1.207; -1.146
COC(=O)c1ccncc1 + O → CO + O=C(O)c1ccncc1: 0.227; 0.175
COc1cc(Br)ccn1 + O[N+](=O)[O-] → COc1cc(Br)c([N+](=O)[O-])cn1 + O: -0.975; -0.916
COc1cc(Br)ccn1 + Cl → COc1cc(Cl)ccn1 + Br: 0.040; 0.041
COc1cc(Br)ccn1 + ClCl → COc1cc(Br)cc(Cl)n1 + Cl: -1.307; -1.286
COc1cc(Br)ccn1 + ClCl → ClCOc1cc(Br)ccn1 + Cl: -1.261; -1.230
COc1cc(C#N)ccn1 + C → C#N + COc1cc(C)ccn1: 0.260; 0.217
COc1cc(C#N)ccn1 + ClCl → COc1cc(C#N)c(Cl)cn1 + Cl: -1.123; -1.103
COc1cc(C#N)ccn1 + O[N+](=O)[O-] → COc1cc(C#N)c([N+](=O)[O-])cn1 + O: -0.991; -0.930
COc1cc(C#N)ccn1 + O[N+](=O)[O-] → COc1nccc(C#N)c1[N+](=O)[O-] + O: -0.798; -0.758
COc1cc(C(=O)O)ccn1 + ClCl → O=C(O)c1ccnc(OCCl)c1 + Cl: -1.263; -1.230
COc1cc(C(=O)O)ccn1 + O[N+](=O)[O-] → COc1nccc(C(=O)O)c1[N+](=O)[O-] + O: -0.832; -0.771
COc1cc(C(=O)O)ccn1 + CN → CNC(=O)c1ccnc(OC)c1 + O: -0.283; -0.263
COc1cc(C(=O)O)ccn1 + ClCl → COc1nccc(C(=O)O)c1Cl + Cl: -0.953; -0.927
COc1cc(C(C)(C)C)ccn1 + ClCl → COc1cc(C(C)(C)C)cc(Cl)n1 + Cl: -1.349; -1.326
COc1cc(C(C)(C)C)ccn1 + C → CC(C)C + COc1cc(C)ccn1: 0.142; 0.019
COc1cc(C(C)(C)C)ccn1 + O[N+](=O)[O-] → COc1cc(C(C)(C)C)c([N+](=O)[O-])cn1 + O: -0.992; -0.928
COc1cc(C(C)(C)C)ccn1 + ClCl → COc1cc(C(C)(C)CCl)ccn1 + Cl: -1.219; -1.190
COc1cc(C(C)=O)ccn1 + NO → COc1cc(C(C)=NO)ccn1 + O: -0.488; -0.419
COc1cc(C(C)=O)ccn1 + ClCl → COc1cc(C(=O)CCl)ccn1 + Cl: -1.023; -0.992
COc1cc(C(C)=O)ccn1 + O[N+](=O)[O-] → COc1nccc(C(C)=O)c1[N+](=O)[O-] + O: -0.874; -0.812
COc1cc(C(C)=O)ccn1 + CO → COc1cc(C(C)(O)OC)ccn1: -0.369; 0.211
COc1cc(C(C)C)ccn1 + O[N+](=O)[O-] → COc1cc(C(C)C)c([N+](=O)[O-])cn1 + O: -1.162; -1.089
COc1cc(C(C)C)ccn1 + ClCl → COc1cc(C(C)(C)Cl)ccn1 + Cl: -1.329; -1.275
COc1cc(C(C)C)ccn1 + ClCl → COc1cc(C(C)C)c(Cl)cn1 + Cl: -1.228; -1.195
COc1cc(C(C)C)ccn1 + C → CC + CCc1ccnc(OC)c1: 0.171; 0.116
COc1cc(C(F)(F)F)ccn1 + O[N+](=O)[O-] → COc1cc(C(F)(F)F)c([N+](=O)[O-])cn1 + O: -0.919; -0.844
COc1cc(C(F)(F)F)ccn1 + O[N+](=O)[O-] → COc1cc(C(F)(F)F)cc([N+](=O)[O-])n1 + O: -1.187; -1.126
COc1cc(C(F)(F)F)ccn1 + ClCl → COc1nccc(C(F)(F)F)c1Cl + Cl: -1.037; -1.007
COc1cc(C(F)(F)F)ccn1 + ClCl → FC(F)(F)c1ccnc(OCCl)c1 + Cl: -1.247; -1.215
COc1cc(C(N)=O)ccn1 + O[N+](=O)[O-] → COc1cc(C(N)=O)c([N+](=O)[O-])cn1 + O: -1.049; -0.985
COc1cc(C(N)=O)ccn1 + O[N+](=O)[O-] → COc1cc(C(N)=O)cc([N+](=O)[O-])n1 + O: -1.243; -1.183
COc1cc(C(N)=O)ccn1 + ClCl → COc1cc(C(N)=O)c(Cl)cn1 + Cl: -1.120; -1.091
COc1cc(C(N)=O)ccn1 + ClCl → COc1nccc(C(N)=O)c1Cl + Cl: -1.088; -1.056
COc1cc(C2CC2)ccn1 + ClCl → COc1cc(C2(Cl)CC2)ccn1 + Cl: -1.169; -1.142
COc1cc(C2CC2)ccn1 + ClCl → COc1cc(C2CC2Cl)ccn1 + Cl: -1.199; -1.182
COc1cc(C2CC2)ccn1 + ClCl → COc1cc(C2CC2)cc(Cl)n1 + Cl: -1.348; -1.327
COc1cc(C2CC2)ccn1 + O[N+](=O)[O-] → COc1cc(C2CC2)c([N+](=O)[O-])cn1 + O: -1.146; -1.087
COc1cc(CN)ccn1 + O[N+](=O)[O-] → COc1cc(CN)c([N+](=O)[O-])cn1 + O: -1.228; -1.145
COc1cc(CN)ccn1 + ClCl → NCc1ccnc(OCCl)c1 + Cl: -1.288; -1.258
COc1cc(CN)ccn1 + C → CN + COc1cc(C)ccn1: 0.157; 0.054
COc1cc(CN)ccn1 + O[N+](=O)[O-] → COc1cc(CN)cc([N+](=O)[O-])n1 + O: -1.289; -1.231
COc1cc(CO)ccn1 + ClCl → COc1cc(CO)cc(Cl)n1 + Cl: -1.332; -1.308
COc1cc(CO)ccn1 + ClCl → OCc1ccnc(OCCl)c1 + Cl: -1.274; -1.241
COc1cc(CO)ccn1 + ClCl → COc1cc(C(O)Cl)ccn1 + Cl: -1.394; -1.353
COc1cc(CO)ccn1 + ClCl → COc1cc(CO)c(Cl)cn1 + Cl: -1.242; -1.211